**Conformers, calculated (isolated molecules, atoms numbered as in the SMILES, hydrogens last, ±0.1 kcal/mol)**

C=CCCSSCc1ccc(C(F)(F)F)cc1:

{"conformer": "1", "shape": "C1-C2-C3-C4 110°; C2-C3-C4-S5 174°; C3-C4-S5-S6 171°; C4-S5-S6-C7 -92°; S5-S6-C7-C8 58°", "delta_e_kcal_per_mol": 0.00}
{"conformer": "2", "shape": "C1-C2-C3-C4 -115°; C2-C3-C4-S5 -175°; C3-C4-S5-S6 178°; C4-S5-S6-C7 -90°; S5-S6-C7-C8 57°", "delta_e_kcal_per_mol": 0.06}
{"conformer": "3", "shape": "C1-C2-C3-C4 -117°; C2-C3-C4-S5 -63°; C3-C4-S5-S6 -60°; C4-S5-S6-C7 -90°; S5-S6-C7-C8 60°", "delta_e_kcal_per_mol": 0.10}
{"conformer": "4", "shape": "C1-C2-C3-C4 -121°; C2-C3-C4-S5 68°; C3-C4-S5-S6 177°; C4-S5-S6-C7 93°; S5-S6-C7-C8 -57°", "delta_e_kcal_per_mol": 0.25}
{"conformer": "5", "shape": "C1-C2-C3-C4 -3°; C2-C3-C4-S5 177°; C3-C4-S5-S6 -170°; C4-S5-S6-C7 90°; S5-S6-C7-C8 -60°", "delta_e_kcal_per_mol": 0.52}

C=CCCSSCc1ccc(N)cc1:

{"conformer": "1", "shape": "C1-C2-C3-C4 -112°; C2-C3-C4-S5 -179°; C3-C4-S5-S6 -57°; C4-S5-S6-C7 -86°; S5-S6-C7-C8 59°", "delta_e_kcal_per_mol": 0.00}
{"conformer": "2", "shape": "C1-C2-C3-C4 118°; C2-C3-C4-S5 173°; C3-C4-S5-S6 -163°; C4-S5-S6-C7 88°; S5-S6-C7-C8 -57°", "delta_e_kcal_per_mol": 0.37}
{"conformer": "3", "shape": "C1-C2-C3-C4 -124°; C2-C3-C4-S5 68°; C3-C4-S5-S6 176°; C4-S5-S6-C7 92°; S5-S6-C7-C8 -57°", "delta_e_kcal_per_mol": 0.59}
{"conformer": "4", "shape": "C1-C2-C3-C4 120°; C2-C3-C4-S5 176°; C3-C4-S5-S6 85°; C4-S5-S6-C7 -103°; S5-S6-C7-C8 69°", "delta_e_kcal_per_mol": 0.81}
{"conformer": "5", "shape": "C1-C2-C3-C4 -122°; C2-C3-C4-S5 61°; C3-C4-S5-S6 166°; C4-S5-S6-C7 -90°; S5-S6-C7-C8 58°", "delta_e_kcal_per_mol": 1.01}

C=CCSSCBr:

{"conformer": "1", "shape": "C1-C2-C3-S4 112°; C2-C3-S4-S5 -60°; C3-S4-S5-C6 -90°; S4-S5-C6-Br7 79°", "delta_e_kcal_per_mol": 0.00}
{"conformer": "2", "shape": "C1-C2-C3-S4 -112°; C2-C3-S4-S5 66°; C3-S4-S5-C6 -92°; S4-S5-C6-Br7 180°", "delta_e_kcal_per_mol": 0.86}
{"conformer": "3", "shape": "C1-C2-C3-S4 109°; C2-C3-S4-S5 162°; C3-S4-S5-C6 92°; S4-S5-C6-Br7 -76°", "delta_e_kcal_per_mol": 0.95}
{"conformer": "4", "shape": "C1-C2-C3-S4 -107°; C2-C3-S4-S5 -166°; C3-S4-S5-C6 94°; S4-S5-C6-Br7 -75°", "delta_e_kcal_per_mol": 1.11}
{"conformer": "5", "shape": "C1-C2-C3-S4 -113°; C2-C3-S4-S5 65°; C3-S4-S5-C6 86°; S4-S5-C6-Br7 70°", "delta_e_kcal_per_mol": 1.60}